## Acidities (calculated, isolated molecules, 298.15 K, ±0.5 kcal/mol)

### N#CCC1CCC1=O

ion formed: atom; deprotonation enthalpy (kcal/mol)
N#CC[C-]1CCC1=O: C; 352.7
N#CCC1C[CH-]C1=O: C; 352.9
N#C[CH-]C1CCC1=O: C; 363.2

### N#Cc1ccc(C2CCC2=O)cc1

N#Cc1ccc([C-]2CCC2=O)cc1: C; 333.3
N#Cc1ccc(C2C[CH-]C2=O)cc1: C; 351.7